**Calculated conformers (isolated molecules, atoms numbered as in the SMILES, hydrogens last, ±0.4 kJ/mol)**

CC(=O)O[C@H](CO)C[S@](C)=O:

| conformer | shape | ΔE (kJ/mol) |
| --- | --- | --- |
| 1 | C1-C2-O4-C5 178°; C2-O4-C5-C6 -159°; O4-C5-C6-O7 -170°; C5-C6-O7-H18 84°; O4-C5-C8-S9 67°; hydrogen bond O7-H···O11 1.93 Å | 0.0 |
| 2 | C1-C2-O4-C5 179°; C2-O4-C5-C6 -83°; O4-C5-C6-O7 -168°; C5-C6-O7-H18 84°; O4-C5-C8-S9 70°; hydrogen bond O7-H···O11 1.93 Å | 4.0 |
| 3 | C1-C2-O4-C5 175°; C2-O4-C5-C6 -76°; O4-C5-C6-O7 -48°; C5-C6-O7-H18 -75°; O4-C5-C8-S9 62°; hydrogen bond O7-H···O11 1.85 Å | 7.8 |
| 4 | C1-C2-O4-C5 -179°; C2-O4-C5-C6 -145°; O4-C5-C6-O7 62°; C5-C6-O7-H18 -63°; O4-C5-C8-S9 -62° | 14.9 |
| 5 | C1-C2-O4-C5 -178°; C2-O4-C5-C6 -85°; O4-C5-C6-O7 -63°; C5-C6-O7-H18 64°; O4-C5-C8-S9 -172° | 17.0 |

CC(=O)O[C@H](CO)S(C)(=O)=O:

| conformer | shape | ΔE (kJ/mol) |
| --- | --- | --- |
| 1 | C1-C2-O4-C5 -174°; C2-O4-C5-C6 -165°; O4-C5-C6-O7 171°; C5-C6-O7-H18 73°; O4-C5-S8-C9 -113°; hydrogen bond O7-H···O10 2.05 Å | 0.0 |
| 2 | C1-C2-O4-C5 -173°; C2-O4-C5-C6 -164°; O4-C5-C6-O7 -63°; C5-C6-O7-H18 -72°; O4-C5-S8-C9 -115°; hydrogen bond O7-H···O10 2.13 Å | 6.9 |
| 3 | C1-C2-O4-C5 176°; C2-O4-C5-C6 -141°; O4-C5-C6-O7 -49°; C5-C6-O7-H18 -55°; O4-C5-S8-C9 -52°; hydrogen bond O7-H···O11 2.07 Å | 7.1 |
| 4 | C1-C2-O4-C5 173°; C2-O4-C5-C6 -134°; O4-C5-C6-O7 67°; C5-C6-O7-H18 80°; O4-C5-S8-C9 -58° | 13.6 |

CC(=O)O[C@H](CO)[Si](C)(C)C:

| conformer | shape | ΔE (kJ/mol) |
| --- | --- | --- |
| 1 | C1-C2-O4-C5 -175°; C2-O4-C5-C6 -73°; O4-C5-C6-O7 92°; C5-C6-O7-H18 -43°; O4-C5-Si8-C9 -172°; hydrogen bond O7-H···O3 1.92 Å | 0.0 |
| 2 | C1-C2-O4-C5 178°; C2-O4-C5-C6 55°; O4-C5-C6-O7 -96°; C5-C6-O7-H18 60°; O4-C5-Si8-C9 62°; hydrogen bond O7-H···O3 1.89 Å | 0.4 |
| 3 | C1-C2-O4-C5 180°; C2-O4-C5-C6 -143°; O4-C5-C6-O7 63°; C5-C6-O7-H18 -57°; O4-C5-Si8-C9 -174° | 3.0 |
| 4 | C1-C2-O4-C5 -179°; C2-O4-C5-C6 -81°; O4-C5-C6-O7 -73°; C5-C6-O7-H18 171°; O4-C5-Si8-C9 -72° | 5.5 |
| 5 | C1-C2-O4-C5 177°; C2-O4-C5-C6 -135°; O4-C5-C6-O7 69°; C5-C6-O7-H18 -170°; O4-C5-Si8-C9 -173° | 9.1 |

CC(=O)O[C@H](CO)c1ccc(C#N)cc1:

| conformer | shape | ΔE (kJ/mol) |
| --- | --- | --- |
| 1 | C1-C2-O4-C5 -173°; C2-O4-C5-C6 -77°; O4-C5-C6-O7 88°; C5-C6-O7-H22 -39°; O4-C5-C8-C9 -147°; hydrogen bond O7-H···O3 1.90 Å | 0.0 |
| 2 | C1-C2-O4-C5 -178°; C2-O4-C5-C6 -162°; O4-C5-C6-O7 178°; C5-C6-O7-H22 67°; O4-C5-C8-C9 -131° | 0.0 |
| 3 | C1-C2-O4-C5 -179°; C2-O4-C5-C6 -159°; O4-C5-C6-O7 69°; C5-C6-O7-H22 -173°; O4-C5-C8-C9 -138° | 3.4 |
| 4 | C1-C2-O4-C5 -179°; C2-O4-C5-C6 -83°; O4-C5-C6-O7 172°; C5-C6-O7-H22 -83°; O4-C5-C8-C9 -155° | 4.4 |
| 5 | C1-C2-O4-C5 -179°; C2-O4-C5-C6 -90°; O4-C5-C6-O7 -56°; C5-C6-O7-H22 52°; O4-C5-C8-C9 114° | 5.2 |

CC(=O)O[C@H](CO)c1ccco1:

| conformer | shape | ΔE (kJ/mol) |
| --- | --- | --- |
| 1 | C1-C2-O4-C5 -178°; C2-O4-C5-C6 -156°; O4-C5-C6-O7 61°; C5-C6-O7-H19 -61°; O4-C5-C8-C9 -104° | 0.0 |
| 2 | C1-C2-O4-C5 -180°; C2-O4-C5-C6 -93°; O4-C5-C6-O7 -60°; C5-C6-O7-H19 54°; O4-C5-C8-C9 103° | 4.8 |

CC(=O)O[C@H](CO)c1ccncc1:

| conformer | shape | ΔE (kJ/mol) |
| --- | --- | --- |
| 1 | C1-C2-O4-C5 -178°; C2-O4-C5-C6 -162°; O4-C5-C6-O7 62°; C5-C6-O7-H20 -59°; O4-C5-C8-C9 40° | 0.0 |
| 2 | C1-C2-O4-C5 -173°; C2-O4-C5-C6 -77°; O4-C5-C6-O7 88°; C5-C6-O7-H20 -38°; O4-C5-C8-C9 33°; hydrogen bond O7-H···O3 1.90 Å | 3.5 |
| 3 | C1-C2-O4-C5 177°; C2-O4-C5-C6 -81°; O4-C5-C6-O7 -61°; C5-C6-O7-H20 -63°; O4-C5-C8-C9 -158° | 4.8 |
| 4 | C1-C2-O4-C5 -179°; C2-O4-C5-C6 -158°; O4-C5-C6-O7 68°; C5-C6-O7-H20 -173°; O4-C5-C8-C9 -144° | 7.9 |
| 5 | C1-C2-O4-C5 -179°; C2-O4-C5-C6 -82°; O4-C5-C6-O7 168°; C5-C6-O7-H20 -80°; O4-C5-C8-C9 -166° | 9.0 |